One bond to hydrogen stretched or pressed: calculated positions (Å) and forces (eV/Å, ±0.009); atoms in the order of the SMILES, hydrogens last

molecule	bond	relaxed length (Å)	length (Å)	force on H, away from its neighbour (eV/Å)	energy above the relaxed shape (eV)
Oc1ccc(-c2ccc(F)cc2)cc1	C12–H21	1.082	1.405	-4.768	1.042
CS(=O)(=O)OCCC1CCC1	C9–H21	1.092	0.961	6.306	0.363
C=CC[C@H](N)C(=O)NCBr	C1–H11	1.083	0.996	3.860	0.153

# Oc1ccc(-c2ccc(F)cc2)cc1

23
positions, forces
O -1.175 -0.853 -4.442 0.028 0.016 -0.011
C -0.862 -0.618 -3.136 0.005 0.011 -0.004
C 0.381 -0.053 -2.868 -0.032 -0.007 0.036
C 0.746 0.209 -1.556 0.060 0.006 -0.015
C -0.107 -0.085 -0.489 -0.049 -0.035 -0.027
C 0.291 0.196 0.906 0.058 0.224 -0.390
C -0.001 -0.709 1.929 0.041 0.044 0.089
C 0.368 -0.453 3.244 -0.024 -0.045 0.053
C 1.038 0.723 3.525 -0.040 -0.074 -0.027
F 1.398 0.978 4.794 0.008 0.019 -0.018
C 1.349 1.644 2.543 0.116 0.278 -0.224
C 0.971 1.372 1.234 0.816 2.750 -2.856
C -1.348 -0.652 -0.781 0.008 -0.009 -0.013
C -1.728 -0.919 -2.091 0.028 0.017 0.025
H -2.057 -1.225 -4.490 -0.030 -0.023 0.003
H 1.047 0.166 -3.690 0.009 0.002 -0.008
H 1.722 0.632 -1.355 -0.032 -0.021 -0.010
H -0.504 -1.636 1.692 0.006 0.019 -0.018
H 0.154 -1.152 4.040 0.007 0.025 -0.027
H 1.866 2.555 2.806 -0.001 -0.004 0.019
H 1.253 2.312 0.228 -0.961 -3.186 3.415
H -2.039 -0.869 0.023 -0.005 -0.002 0.007
H -2.700 -1.348 -2.299 -0.013 -0.007 -0.003

# CS(=O)(=O)OCCC1CCC1

25
positions, forces
C -3.492 1.483 -0.693 0.027 -0.028 -0.009
S -2.268 1.849 0.508 -0.001 0.006 0.011
O -2.493 1.066 1.677 0.002 -0.006 -0.003
O -2.124 3.262 0.638 0.002 0.003 -0.003
O -1.027 1.269 -0.279 -0.009 0.002 -0.001
C 0.253 1.458 0.383 0.014 0.007 -0.010
C 1.281 0.676 -0.398 -0.008 -0.005 0.007
C 1.031 -0.816 -0.365 -0.092 -0.045 -0.055
C 1.101 -1.544 0.998 -3.948 -2.723 -3.631
C 1.760 -2.736 0.268 -0.105 -0.056 -0.054
C 2.135 -1.769 -0.875 -0.006 0.024 0.025
H -4.433 1.828 -0.278 -0.024 0.012 0.010
H -3.514 0.410 -0.851 -0.001 0.005 -0.002
H -3.255 2.017 -1.607 -0.001 0.002 -0.002
H 0.169 1.087 1.405 -0.010 -0.001 0.007
H 0.470 2.524 0.399 0.000 0.001 0.001
H 1.309 1.042 -1.427 0.004 -0.001 0.003
H 2.256 0.890 0.048 0.016 0.008 0.004
H 0.085 -1.049 -0.855 0.021 0.009 -0.016
H 0.173 -1.715 1.539 -0.069 -0.051 -0.081
H 1.729 -1.110 1.581 4.137 2.846 3.814
H 2.564 -3.261 0.777 0.016 -0.004 0.014
H 1.013 -3.459 -0.057 0.034 0.008 -0.001
H 2.068 -2.129 -1.899 0.008 -0.006 -0.022
H 3.122 -1.333 -0.713 -0.006 -0.007 -0.006

# C=CC[C@H](N)C(=O)NCBr

21
positions, forces
C -0.715 1.807 -2.975 0.968 -2.796 -2.210
C 0.084 0.838 -2.530 0.039 -0.102 -0.074
C 0.630 0.758 -1.141 -0.045 0.036 0.004
C 0.055 -0.441 -0.381 0.001 0.003 -0.017
N -1.389 -0.396 -0.158 0.007 0.005 0.003
C 0.795 -0.624 0.943 0.050 0.008 0.025
O 1.967 -0.334 1.083 -0.056 -0.015 -0.005
N 0.042 -1.191 1.930 0.030 0.004 -0.003
C 0.538 -1.318 3.241 0.029 0.028 -0.023
Br 0.109 0.251 4.371 0.004 0.000 -0.001
H -0.983 2.564 -2.385 -1.037 2.936 2.282
H -1.085 1.812 -3.990 0.037 -0.059 -0.010
H 0.360 0.031 -3.202 0.010 -0.003 0.019
H 1.715 0.659 -1.155 0.015 0.004 -0.001
H 0.395 1.672 -0.589 0.007 -0.018 0.000
H 0.262 -1.349 -0.955 -0.002 -0.001 -0.004
H -1.654 0.531 0.159 0.003 -0.006 0.000
H -1.873 -0.538 -1.034 -0.003 0.000 -0.002
H -0.943 -1.279 1.734 -0.026 -0.001 -0.001
H 1.620 -1.364 3.223 -0.012 0.001 0.002
H 0.095 -2.155 3.761 -0.018 -0.027 0.018